## Reaction enthalpies from bond strengths (computed, isolated molecules, 298.15 K, bond dissociation enthalpies in kcal/mol, machine-learned potential, ±0.5 kcal/mol)

N#Cc1ccccc1F + ClCl (chlorine) → Cl (hydrogen chloride) + N#Cc1cccc(Cl)c1F
Broken: H-C in N#Cc1ccccc1F 115.9, Cl-Cl in ClCl (chlorine) 57.8
Formed: H-Cl in Cl (hydrogen chloride) 103.0, C-Cl in N#Cc1cccc(Cl)c1F 96.3
ΔH = 173.7 - 199.3 = -25.6 kcal/mol

N#Cc1ccccc1N + F (hydrogen fluoride) → Nc1ccccc1F + C#N (hydrogen cyanide)
Broken: C-C in N#Cc1ccccc1N 136.8, F-H in F (hydrogen fluoride) 136.3
Formed: C-F in Nc1ccccc1F 126.7, C-H in C#N (hydrogen cyanide) 126.3
ΔH = 273.1 - 253.0 = 20.1 kcal/mol

Nc1ccccc1Cl + BrBr (bromine) → Br (hydrogen bromide) + Nc1ccc(Br)cc1Cl
Broken: H-C in Nc1ccccc1Cl 113.8, Br-Br in BrBr (bromine) 46.0
Formed: H-Br in Br (hydrogen bromide) 87.2, C-Br in Nc1ccc(Br)cc1Cl 82.4
ΔH = 159.8 - 169.6 = -9.8 kcal/mol

OCc1ccccc1S + C (methane) → CSc1ccccc1CO + [H][H] (hydrogen)
Broken: S-H in OCc1ccccc1S 80.7, C-H in C (methane) 104.7
Formed: S-C in CSc1ccccc1CO 66.4, H-H in [H][H] (hydrogen) 104.1
ΔH = 185.4 - 170.5 = 14.9 kcal/mol